# Computed bonds broken and formed (gas phase, 298.15 K, bond dissociation enthalpies in kJ/mol, ±2 kJ/mol)

O=Cc1cscc1Cl + Cl (hydrogen chloride) → O=Cc1csc(Cl)c1Cl + [H][H] (hydrogen); broken C-H in O=Cc1cscc1Cl 501.0, Cl-H in Cl (hydrogen chloride) 431.1; formed C-Cl in O=Cc1csc(Cl)c1Cl 413.3, H-H in [H][H] (hydrogen) 435.4; ΔH 932.1 - 848.7 = 83.4 kJ/mol